Enthalpies of homolysis (calculated, isolated molecules, 298.15 K, ±1.8 kJ/mol)

**CC(=S)C(C)C**

| bond | radicals formed | enthalpy of homolysis (kJ/mol) |
| --- | --- | --- |
| C-C | methyl radical, [CH3] + CC(C)[C]=S | 351.7 |
| C-C | C[C]=S + isopropyl radical, C[CH]C | 343.1 |
| C-C | C[CH]C(C)=S + methyl radical, [CH3] | 289.2 |
| C-H | [CH2]C(=S)C(C)C + hydrogen atom, [H] | 347.6 |
| C-H | C[C](C)C(C)=S + hydrogen atom, [H] | 327.8 |
| C-H | [CH2]C(C)C(C)=S + hydrogen atom, [H] | 425.4 |

**CC(=S)C(F)(F)F**

| bond | radicals formed | enthalpy of homolysis (kJ/mol) |
| --- | --- | --- |
| C-C | methyl radical, [CH3] + FC(F)(F)[C]=S | 370.6 |
| C-C | C[C]=S + F[C](F)F | 362.4 |
| C-F | CC(=S)[C](F)F + fluorine atom, [F] | 532.1 |
| C-H | [CH2]C(=S)C(F)(F)F + hydrogen atom, [H] | 344.3 |